Distorted molecules, calculated positions (Å), relaxed positions (Å), forces (kcal/mol/Å, ±0.2) and work on the way back, half of force times distance (kcal/mol). Atoms in the order of the SMILES, hydrogens last

## COC(=O)N1C[C@@H]1B(O)O

atom,x (Å),y (Å),z (Å),x0 (Å),y0 (Å),z0 (Å),Fx (kcal/mol/Å),Fy (kcal/mol/Å),Fz (kcal/mol/Å),work (kcal/mol)
C1,-0.247,-2.616,-1.724,-0.005,-2.654,-1.652,482.8,-345.7,319.3,76.5
O2,0.064,-1.920,-0.419,0.244,-1.956,-0.425,18.1,29.5,-90.3,1.4
C3,0.588,-0.645,-0.737,0.603,-0.680,-0.583,-43.9,-98.2,245.9,20.3
O4,0.635,-0.090,-1.728,0.687,-0.133,-1.664,19.1,51.6,-113.4,-4.2
N5,0.877,-0.195,0.671,0.945,-0.116,0.624,121.8,37.5,-172.7,9.7
C6,0.047,-0.245,1.677,0.035,-0.065,1.742,-65.3,57.9,5.5,5.8
C7,0.408,1.149,1.050,0.509,1.202,1.074,111.2,-49.0,83.9,5.3
B8,-0.463,1.992,0.278,-0.505,2.157,0.315,-87.7,154.6,-26.2,14.1
O9,-0.643,2.255,-1.049,-0.815,2.063,-0.990,51.8,-107.2,-47.2,4.4
O10,-1.119,3.149,0.992,-1.110,3.156,1.023,52.7,-51.3,58.0,1.0
H11,-0.795,-2.197,-2.129,-0.808,-2.174,-2.204,-380.2,278.2,-288.1,16.5
H12,0.925,-2.855,-2.336,0.894,-2.670,-2.263,-87.8,27.5,35.7,5.2
H13,-0.424,-3.640,-1.258,-0.287,-3.658,-1.357,-15.7,31.1,-33.3,0.3
H14,0.387,-0.417,2.612,0.449,-0.359,2.696,20.3,-21.7,64.1,2.7
H15,-0.872,-0.528,1.330,-0.984,-0.377,1.556,-65.2,-22.4,12.3,3.3
H16,1.292,1.842,1.609,1.310,1.708,1.604,-56.8,-48.8,-30.2,2.8
H17,-0.125,1.426,-1.644,-0.281,1.396,-1.446,-48.6,82.8,56.9,8.2
H18,-0.809,3.183,2.002,-0.880,3.160,1.951,-26.8,-6.5,-80.1,3.1

Sum of the work: 176.3 kcal/mol. Energy above the relaxed shape: 162.4 kcal/mol

## CC[C@@H]1C[C@H]1CO

atom,x (Å),y (Å),z (Å),x0 (Å),y0 (Å),z0 (Å),Fx (kcal/mol/Å),Fy (kcal/mol/Å),Fz (kcal/mol/Å),work (kcal/mol)
C1,0.337,-2.097,0.963,0.337,-2.097,0.963,-0.4,-0.1,0.6,0.0
C2,1.248,-0.926,0.619,1.248,-0.926,0.619,-0.9,-5.3,-7.7,0.0
C3,0.627,-0.005,-0.397,0.627,-0.005,-0.397,-18.8,-34.9,-75.5,0.0
C4,1.022,1.441,-0.458,1.022,1.441,-0.458,0.5,-1.6,-4.7,0.0
C5,-0.338,1.056,0.056,-0.338,1.056,0.056,-1.3,-3.1,-5.4,0.0
C6,-1.545,1.346,-0.781,-1.545,1.346,-0.781,-2.3,0.6,-0.5,0.0
O7,-2.608,0.437,-0.531,-2.608,0.437,-0.531,1.2,0.8,0.6,0.0
H8,0.793,-2.756,1.700,0.793,-2.756,1.700,0.1,0.1,0.4,0.0
H9,0.120,-2.690,0.074,0.120,-2.690,0.074,0.3,0.4,-0.2,0.0
H10,-0.611,-1.741,1.368,-0.611,-1.741,1.368,0.3,0.0,0.0,0.0
H11,2.204,-1.296,0.243,2.204,-1.296,0.243,-0.4,0.3,0.3,0.0
H12,1.472,-0.352,1.522,1.472,-0.352,1.522,-0.9,1.7,-0.5,0.0
H13,0.324,-0.604,-1.638,0.394,-0.467,-1.351,21.8,43.1,91.4,16.8
H14,1.751,1.791,0.260,1.751,1.791,0.260,0.7,-0.8,-0.3,0.0
H15,1.074,1.915,-1.428,1.074,1.915,-1.428,-0.3,0.4,0.7,0.0
H16,-0.492,1.131,1.125,-0.492,1.131,1.125,-0.4,-1.3,0.7,0.0
H17,-1.263,1.329,-1.840,-1.263,1.329,-1.840,0.6,-0.3,0.4,0.0
H18,-1.947,2.334,-0.562,-1.947,2.334,-0.562,0.0,0.0,0.3,0.0
H19,-2.241,-0.449,-0.583,-2.241,-0.449,-0.583,0.5,-0.2,-0.6,0.0

Sum of the work: 16.8 kcal/mol. Energy above the relaxed shape: 22.9 kcal/mol

## CC(=O)[C@@H](C#N)Cc1ccc(C)cc1

atom,x (Å),y (Å),z (Å),x0 (Å),y0 (Å),z0 (Å),Fx (kcal/mol/Å),Fy (kcal/mol/Å),Fz (kcal/mol/Å),work (kcal/mol)
C1,-1.320,-1.859,-1.498,-1.320,-1.847,-1.537,17.8,10.7,-47.6,1.0
C2,0.127,-1.736,-2.022,0.092,-1.724,-2.019,-49.7,13.1,17.8,1.0
O3,0.905,-2.635,-1.953,0.895,-2.627,-1.977,23.7,-22.6,-2.3,-0.2
C4,0.577,-0.395,-2.562,0.576,-0.364,-2.554,2.8,17.1,8.1,0.3
C5,-0.524,0.531,-2.889,-0.515,0.561,-2.856,0.0,2.8,6.0,0.1
N6,-1.377,1.292,-3.091,-1.374,1.299,-3.089,8.2,-8.1,0.2,0.0
C7,1.576,0.224,-1.514,1.571,0.251,-1.539,4.4,19.1,-39.1,0.7
C8,0.968,0.461,-0.209,0.967,0.447,-0.175,-19.2,-6.9,74.9,1.3
C9,1.133,-0.523,0.791,1.118,-0.527,0.809,-27.1,22.4,6.7,0.2
C10,0.500,-0.399,2.061,0.518,-0.377,2.055,20.5,29.7,-49.8,0.7
C11,-0.211,0.755,2.339,-0.245,0.748,2.353,-15.6,-14.8,21.2,0.5
C12,-0.890,0.916,3.670,-0.876,0.926,3.705,56.4,-10.1,39.0,1.0
C13,-0.389,1.735,1.364,-0.393,1.723,1.365,-15.3,6.9,28.9,0.0
C14,0.177,1.610,0.162,0.204,1.579,0.119,47.8,-33.9,-86.6,3.0
H15,-1.977,-1.652,-2.373,-2.013,-1.651,-2.355,5.3,-6.1,12.5,0.0
H16,-1.539,-1.083,-0.789,-1.507,-1.092,-0.773,-0.1,4.4,13.1,0.1
H17,-1.450,-2.862,-1.157,-1.480,-2.843,-1.135,-5.4,-9.1,10.0,0.1
H18,1.142,-0.566,-3.457,1.112,-0.569,-3.481,6.2,-4.3,-12.6,0.1
H19,2.433,-0.459,-1.459,2.414,-0.435,-1.480,-7.2,4.0,1.0,0.1
H20,1.922,1.187,-1.936,1.929,1.198,-1.944,-0.5,-11.3,1.3,-0.1
H21,1.659,-1.420,0.563,1.703,-1.414,0.597,11.2,-11.5,-2.9,0.2
H22,0.674,-1.133,2.789,0.646,-1.147,2.805,-0.7,-20.1,20.3,0.3
H23,-0.296,1.621,4.324,-0.305,1.634,4.308,-13.6,-11.3,-16.5,0.1
H24,-0.919,-0.023,4.282,-0.916,-0.016,4.247,-2.9,14.9,-19.2,0.4
H25,-1.845,1.319,3.568,-1.890,1.314,3.616,-37.8,12.9,-2.7,0.8
H26,-1.006,2.597,1.553,-0.982,2.607,1.572,-2.0,2.9,5.8,0.0
H27,0.061,2.293,-0.677,0.069,2.346,-0.632,-7.2,9.4,12.2,0.5

Sum of the work: 12.3 kcal/mol. Energy above the relaxed shape: 12.2 kcal/mol

## CC(=O)NC(=S)CC(C)(C)C

atom,x (Å),y (Å),z (Å),x0 (Å),y0 (Å),z0 (Å),Fx (kcal/mol/Å),Fy (kcal/mol/Å),Fz (kcal/mol/Å),work (kcal/mol)
C1,-1.536,-1.477,3.083,-1.661,-1.476,3.073,-199.6,-2.2,-83.0,12.9
C2,-0.972,-0.575,2.162,-0.941,-0.514,2.163,140.9,73.5,34.4,4.4
O3,0.206,-0.155,2.466,0.166,-0.088,2.394,-73.8,-15.6,-38.2,2.3
N4,-1.684,-0.163,1.092,-1.695,-0.195,1.033,64.4,41.1,-20.8,-0.4
C5,-1.405,0.760,0.082,-1.450,0.656,-0.028,-98.7,-29.8,-55.2,6.8
S6,-2.743,1.021,-0.993,-2.683,0.951,-1.066,32.6,-3.9,35.3,-0.2
C7,-0.158,1.267,-0.324,-0.080,1.240,-0.200,112.5,-44.4,120.0,12.4
C8,0.836,0.351,-1.209,0.877,0.401,-1.091,80.5,71.2,196.1,15.0
C9,0.901,-0.957,-0.587,0.975,-1.047,-0.614,191.3,-43.8,33.3,8.6
C10,0.592,0.423,-2.521,0.429,0.425,-2.549,-176.4,-23.7,-117.3,16.0
C11,2.276,1.119,-0.997,2.251,1.061,-0.977,-26.7,-26.8,-11.8,1.0
H12,-2.719,-1.066,3.368,-2.658,-1.111,3.315,67.9,-24.5,-22.1,3.2
H13,-1.185,-1.604,3.966,-1.083,-1.599,3.981,75.1,-14.5,119.2,4.7
H14,-1.752,-2.398,2.558,-1.766,-2.440,2.575,-0.6,-13.4,3.9,0.3
H15,-2.570,-0.477,0.941,-2.634,-0.566,1.016,-68.3,-29.5,1.7,3.6
H16,-0.200,2.184,-0.744,-0.209,2.212,-0.675,-11.7,65.7,-30.9,-0.1
H17,0.430,1.385,0.870,0.384,1.372,0.774,-27.9,-4.2,-81.6,4.6
H18,0.086,-1.486,-0.704,0.016,-1.559,-0.701,-98.0,-64.6,1.7,5.8
H19,1.552,-1.153,0.421,1.307,-1.099,0.422,-60.4,32.0,-35.0,8.2
H20,1.735,-1.592,-1.107,1.694,-1.587,-1.232,-34.7,21.0,-7.7,1.2
H21,1.213,-0.064,-3.174,1.153,-0.114,-3.162,30.8,-35.3,-32.6,-0.2
H22,0.353,1.355,-2.902,0.359,1.448,-2.920,11.0,56.4,-12.2,2.8
H23,-0.641,0.087,-2.657,-0.545,-0.045,-2.680,71.6,-3.8,-2.6,3.7
H24,3.036,0.516,-1.594,2.974,0.542,-1.609,-21.3,29.8,3.3,1.0
H25,1.971,2.153,-1.378,2.209,2.103,-1.296,35.4,-26.9,15.6,5.5
H26,2.658,1.017,0.046,2.612,1.031,0.052,-15.9,15.9,-13.7,0.4

Sum of the work: 123.7 kcal/mol. Energy above the relaxed shape: 130.4 kcal/mol

## CSCC(=O)C[C@@H](O)Oc1ccccc1

atom,x (Å),y (Å),z (Å),x0 (Å),y0 (Å),z0 (Å),Fx (kcal/mol/Å),Fy (kcal/mol/Å),Fz (kcal/mol/Å),work (kcal/mol)
C1,1.381,0.448,2.702,1.297,0.524,2.716,-40.0,101.5,-31.1,5.3
S2,2.904,0.781,1.868,2.881,0.804,1.904,13.3,-4.4,-10.3,-0.4
C3,2.524,2.357,1.024,2.520,2.370,1.075,-28.9,23.2,54.9,1.6
C4,1.379,2.180,0.037,1.365,2.186,0.124,-73.0,49.6,83.3,4.3
O5,0.267,2.675,0.371,0.265,2.620,0.387,58.1,-29.9,-30.9,0.5
C6,1.583,1.357,-1.157,1.626,1.414,-1.153,65.8,112.8,-10.0,4.6
C7,0.438,0.701,-1.573,0.415,0.612,-1.577,-72.8,-122.8,-49.7,6.4
O8,0.510,0.124,-2.905,0.541,0.088,-2.867,53.3,-21.5,22.6,1.6
O9,0.311,-0.410,-0.623,0.282,-0.404,-0.609,4.6,20.2,-1.8,0.0
C10,-0.877,-1.057,-0.478,-0.915,-1.071,-0.530,-47.0,67.7,-110.5,3.3
C11,-1.054,-1.899,0.505,-1.037,-1.948,0.544,35.7,-86.6,124.8,4.9
C12,-2.201,-2.696,0.689,-2.213,-2.661,0.723,7.4,21.5,-13.1,0.1
C13,-3.235,-2.497,-0.248,-3.273,-2.504,-0.166,-55.3,-146.3,159.5,8.1
C14,-3.145,-1.640,-1.183,-3.137,-1.634,-1.238,-7.9,109.2,-133.7,4.0
C15,-2.003,-0.877,-1.373,-1.959,-0.917,-1.437,49.2,21.3,-15.2,1.1
H16,1.355,-0.328,3.332,1.420,-0.374,3.317,17.6,-70.7,52.0,1.8
H17,1.085,1.352,3.290,1.049,1.361,3.366,10.2,-13.6,-4.5,-0.4
H18,0.525,0.329,2.052,0.505,0.368,1.988,0.9,-4.5,-15.6,0.4
H19,3.411,2.599,0.510,3.431,2.632,0.537,29.4,6.9,-12.7,0.2
H20,2.333,3.192,1.880,2.277,3.143,1.801,1.5,-43.6,-54.2,3.2
H21,1.905,2.135,-1.915,1.857,2.139,-1.937,-9.6,-18.0,8.1,0.1
H22,2.452,0.828,-0.960,2.484,0.752,-1.029,30.5,-43.2,-0.5,2.1
H23,-0.475,1.249,-1.629,-0.476,1.239,-1.587,-8.4,16.4,9.9,0.1
H24,1.320,-0.509,-2.905,1.299,-0.504,-2.872,-48.9,37.9,0.7,0.6
H25,-0.183,-2.027,1.252,-0.204,-2.056,1.224,-32.7,4.3,-28.4,0.7
H26,-2.279,-3.378,1.549,-2.301,-3.339,1.560,0.2,10.0,-15.9,0.1
H27,-4.199,-3.103,-0.002,-4.191,-3.057,-0.025,38.9,26.9,-21.3,1.0
H28,-3.969,-1.471,-1.907,-3.949,-1.511,-1.941,13.5,-4.6,14.5,0.0
H29,-1.899,-0.211,-2.279,-1.857,-0.274,-2.298,-5.4,-19.7,29.1,0.2

Sum of the work: 55.7 kcal/mol. Energy above the relaxed shape: 55.6 kcal/mol